Distorted molecules: calculated positions (Å) and forces (eV/Å, ±0.009); atoms in the order of the SMILES, hydrogens last

O=C1[C@@H](C2CC2)CC[C@H]1[N+](=O)[O-]:

Energy above the relaxed shape: 1.41 eV

O1: at (1.54, -0.09, -1.91); force (-5.16, 3.61, 6.39)
C2: at (0.71, 0.49, -0.89); force (4.37, -2.93, -5.26)
C3: at (-0.81, 0.46, -0.80); force (0.53, -0.16, -0.39)
C4: at (-1.34, -0.95, -0.58); force (-0.01, -0.13, -0.01)
C5: at (-0.80, -2.14, -1.32); force (-0.04, -0.01, 0.02)
C6: at (-0.55, -2.00, 0.16); force (0.00, -0.03, 0.02)
C7: at (-1.13, 1.38, 0.38); force (0.11, 0.08, 0.04)
C8: at (0.09, 1.26, 1.31); force (-0.10, -0.07, -0.03)
C9: at (1.24, 1.27, 0.33); force (0.11, -0.40, -0.72)
N10: at (2.50, 0.64, 0.82); force (0.23, -0.12, 0.03)
O11: at (3.54, 1.26, 0.64); force (-0.08, 0.02, 0.02)
O12: at (2.40, -0.45, 1.35); force (-0.04, 0.07, 0.01)
H13: at (-1.22, 0.83, -1.75); force (-0.02, -0.01, -0.01)
H14: at (-2.40, -0.96, -0.40); force (0.00, 0.03, 0.00)
H15: at (-1.51, -2.88, -1.64); force (0.00, 0.02, 0.01)
H16: at (0.04, -1.98, -1.97); force (0.04, 0.04, -0.01)
H17: at (-1.09, -2.65, 0.83); force (0.00, 0.01, -0.01)
H18: at (0.46, -1.77, 0.47); force (0.00, 0.01, -0.02)
H19: at (-2.05, 1.11, 0.88); force (0.00, -0.03, -0.02)
H20: at (-1.23, 2.42, 0.04); force (0.00, -0.01, -0.01)
H21: at (0.07, 0.31, 1.83); force (0.01, 0.00, -0.01)
H22: at (0.15, 2.06, 2.04); force (0.04, 0.01, -0.03)
H23: at (1.51, 2.28, 0.01); force (0.01, 0.01, -0.02)

Bond to hydrogen, length, relaxed length, force on H away from its neighbour:
C3–H13 1.10 1.10 0.01
C4–H14 1.08 1.08 0.00
C5–H15 1.07 1.07 -0.02
C5–H16 1.07 1.07 0.04
C6–H17 1.08 1.08 -0.01
C6–H18 1.08 1.08 0.00
C7–H19 1.08 1.08 0.00
C7–H20 1.10 1.10 -0.01
C8–H21 1.08 1.08 0.00
C8–H22 1.08 1.08 -0.01
C9–H23 1.09 1.09 0.02

C=C[C@H](OC(=O)CC(=O)OC)C(F)(F)F:

Energy above the relaxed shape: 2.25 eV

C1: at (3.14, -1.40, 0.16); force (7.48, 2.71, -0.58)
C2: at (2.08, -1.99, 0.45); force (-1.22, -3.81, 6.02)
C3: at (0.93, -1.90, -0.28); force (-5.70, 1.44, -5.83)
O4: at (-0.21, -1.17, 0.36); force (1.50, 0.18, 0.24)
C5: at (-0.17, 0.20, 0.24); force (1.39, -1.67, -2.55)
O6: at (0.52, 0.80, -0.55); force (0.12, -0.43, 0.60)
C7: at (-1.18, 0.78, 1.05); force (-3.82, 1.68, 0.13)
C8: at (-1.40, 2.23, 0.76); force (0.25, 4.42, 0.06)
O9: at (-1.02, 3.20, 1.47); force (-0.62, -2.97, -1.32)
O10: at (-2.10, 2.51, -0.40); force (0.98, -2.57, 1.68)
C11: at (-2.14, 3.88, -0.78); force (-5.40, -1.74, 0.71)
C12: at (0.22, -3.24, -0.73); force (3.60, 1.30, 3.86)
F13: at (-0.20, -3.92, 0.35); force (0.87, -0.99, 0.75)
F14: at (-0.82, -3.05, -1.36); force (-3.24, 0.90, -3.67)
F15: at (1.15, -3.92, -1.40); force (-0.42, -0.70, -0.27)
H16: at (4.12, -1.49, 0.77); force (-1.89, 0.02, -0.75)
H17: at (3.32, -0.76, -0.71); force (-0.56, -0.13, -0.06)
H18: at (2.05, -2.60, 1.45); force (-0.11, 0.97, -1.91)
H19: at (1.08, -1.35, -1.34); force (-0.03, -1.04, 2.33)
H20: at (-0.97, 0.70, 2.08); force (0.28, -0.29, 1.28)
H21: at (-2.20, 0.34, 0.85); force (1.23, -0.17, 0.24)
H22: at (-1.19, 4.15, -0.87); force (3.84, 1.93, -0.56)
H23: at (-2.70, 4.40, 0.06); force (0.81, -0.07, -1.53)
H24: at (-2.70, 3.76, -1.75); force (0.67, 1.02, 1.13)

Bond to hydrogen, length, relaxed length, force on H away from its neighbour:
C1–H16 1.16 1.08 -2.00
C1–H17 1.09 1.08 -0.12
C2–H18 1.17 1.08 -2.13
C3–H19 1.20 1.09 -2.53
C7–H20 1.05 1.08 1.33
C7–H21 1.13 1.09 -1.09
C11–H22 0.99 1.08 4.25
C11–H23 1.14 1.09 -1.56
C11–H24 1.13 1.09 -1.41

CC#C[SiH2]OCc1ccc(C)cc1:

Energy above the relaxed shape: 0.40 eV

C1: at (3.33, 3.26, 1.00); force (0.76, -1.88, -0.78)
C2: at (2.29, 2.37, 1.53); force (-1.44, -0.97, 1.07)
C3: at (1.41, 1.65, 2.04); force (1.79, 1.42, -1.17)
Si4: at (0.13, 0.55, 2.68); force (-0.65, 0.47, 0.24)
O5: at (-1.35, 1.01, 2.10); force (1.07, -0.46, 1.35)
C6: at (-1.55, 1.30, 0.76); force (-2.48, -0.18, -0.17)
C7: at (-1.33, 0.12, -0.12); force (0.13, -0.82, -0.76)
C8: at (-0.25, 0.11, -1.00); force (0.74, 1.02, 0.55)
C9: at (0.07, -0.97, -1.78); force (-0.80, -0.82, 0.13)
C10: at (-0.75, -2.10, -1.73); force (-0.79, -0.05, 0.52)
C11: at (-0.44, -3.28, -2.56); force (-1.43, -1.35, -1.33)
C12: at (-1.90, -2.14, -0.88); force (1.51, 1.97, 0.01)
C13: at (-2.17, -1.02, -0.08); force (1.55, 0.19, -1.20)
H14: at (4.30, 2.67, 0.91); force (-1.16, 0.77, -0.05)
H15: at (3.03, 3.64, 0.03); force (0.13, -0.08, -0.08)
H16: at (3.52, 4.08, 1.64); force (0.10, 0.89, 0.86)
H17: at (0.48, -0.81, 2.33); force (0.09, -0.53, -0.26)
H18: at (0.05, 0.65, 4.13); force (-0.06, 0.07, 0.11)
H19: at (-0.97, 2.14, 0.46); force (0.67, 0.66, -0.37)
H20: at (-2.63, 1.59, 0.73); force (0.71, -0.04, -0.31)
H21: at (0.45, 0.97, -1.01); force (-0.54, -0.29, 0.07)
H22: at (0.93, -0.99, -2.42); force (0.19, 0.12, -0.15)
H23: at (-1.40, -3.72, -3.02); force (1.39, 0.68, 0.58)
H24: at (0.00, -4.09, -2.01); force (0.13, -0.26, 0.47)
H25: at (0.25, -3.07, -3.37); force (-0.01, 0.26, -0.15)
H26: at (-2.53, -2.99, -0.85); force (-0.45, -0.66, -0.06)
H27: at (-3.01, -0.99, 0.54); force (-1.15, -0.11, 0.91)

Bond to hydrogen, length, relaxed length, force on H away from its neighbour:
C1–H14 1.14 1.09 -1.38
C1–H15 1.08 1.09 0.01
C1–H16 1.06 1.09 1.23
Si4–H17 1.45 1.47 0.58
Si4–H18 1.46 1.47 0.12
C6–H19 1.06 1.10 0.99
C6–H20 1.12 1.09 -0.69
C8–H21 1.11 1.08 -0.57
C9–H22 1.07 1.08 0.24
C11–H23 1.15 1.09 -1.65
C11–H24 1.07 1.09 0.49
C11–H25 1.08 1.08 0.16
C12–H26 1.06 1.08 0.80
C13–H27 1.04 1.08 1.46

CCC/C(F)=N/O:

Energy above the relaxed shape: 1.45 eV

C1: at (-0.07, -1.38, -1.18); force (0.03, 0.00, 0.00)
C2: at (-0.38, 0.10, -1.39); force (-0.07, -0.04, -0.09)
C3: at (0.34, 0.99, -0.38); force (-1.00, 0.26, -0.16)
C4: at (-0.09, 0.73, 1.02); force (-1.99, 0.18, 0.77)
F5: at (-1.78, 0.96, 1.32); force (4.66, -0.65, -0.87)
N6: at (0.71, 0.34, 1.92); force (-2.24, 0.42, 0.00)
O7: at (0.05, 0.16, 3.15); force (0.46, -0.08, -0.04)
H8: at (-0.58, -1.99, -1.92); force (0.01, 0.02, 0.02)
H9: at (-0.40, -1.71, -0.19); force (-0.03, 0.01, 0.00)
H10: at (1.00, -1.57, -1.25); force (0.01, -0.01, -0.01)
H11: at (-1.45, 0.27, -1.32); force (0.03, 0.02, 0.06)
H12: at (-0.07, 0.40, -2.39); force (0.04, 0.00, 0.02)
H13: at (0.14, 2.04, -0.60); force (0.02, -0.04, 0.00)
H14: at (1.42, 0.84, -0.42); force (0.01, -0.05, 0.19)
H15: at (0.77, -0.12, 3.72); force (0.06, -0.05, 0.13)

Bond to hydrogen, length, relaxed length, force on H away from its neighbour:
C1–H8 1.09 1.09 -0.03
C1–H9 1.09 1.09 0.01
C1–H10 1.09 1.09 0.01
C2–H11 1.09 1.09 -0.02
C2–H12 1.09 1.09 -0.01
C3–H13 1.09 1.09 -0.04
C3–H14 1.09 1.09 0.01
O7–H15 0.96 0.96 0.14